# Bond dissociation enthalpy by substituent, computed (gas phase, 298.15 K, ±1.8 kJ/mol)

| substituent | molecule | product | bond dissociation enthalpy (kJ/mol) |
| --- | --- | --- | --- |
| bromo | CC(C)CC(C)Br | CC(C)[CH]C(C)Br + [H] | 407.8 |
| methylthio | CSC(C)CC(C)C | CSC(C)[CH]C(C)C + [H] | 409.5 |
| mercapto | CC(C)CC(C)S | CC(C)[CH]C(C)S + [H] | 410.8 |
| isopropyl | CC(C)CC(C)C(C)C | CC(C)[CH]C(C)C(C)C + [H] | 411.2 |
| dimethylamino | CC(C)CC(C)N(C)C | CC(C)[CH]C(C)N(C)C + [H] | 413.2 |
| formyl | CC(C)CC(C)C=O | CC(C)[CH]C(C)C=O + [H] | 413.5 |
| aminomethyl | CC(C)CC(C)CN | CC(C)[CH]C(C)CN + [H] | 414.0 |
| H | CCCC(C)C | CC[CH]C(C)C + [H] | 415.0 |
| cyclopropyl | CC(C)CC(C)C1CC1 | CC(C)[CH]C(C)C1CC1 + [H] | 415.8 |
| azidocarbonyl | CC(C)CC(C)C(=O)N=[N+]=[N-] | CC(C)[CH]C(C)C(=O)N=[N+]=[N-] + [H] | 417.1 |
| sulfooxy | CC(C)CC(C)OS(=O)(=O)O | CC(C)[CH]C(C)OS(=O)(=O)O + [H] | 418.8 |
| fluoro | CC(C)CC(C)F | CC(C)[CH]C(C)F + [H] | 419.3 |

| substituent | molecule | product | bond dissociation enthalpy (kJ/mol) |
| --- | --- | --- | --- |
| dimethylamino | CN(C)CC(=O)CN | CN(C)[CH]C(=O)CN + [H] | 327.0 |
| 4-chlorophenyl | NCC(=O)Cc1ccc(Cl)cc1 | NCC(=O)[CH]c1ccc(Cl)cc1 + [H] | 348.5 |
| chloro | NCC(=O)CCl | NCC(=O)[CH]Cl + [H] | 374.8 |
| acetoxy | CC(=O)OCC(=O)CN | CC(=O)O[CH]C(=O)CN + [H] | 375.3 |
| bromo | NCC(=O)CBr | NCC(=O)[CH]Br + [H] | 380.3 |
| fluoro | NCC(=O)CF | NCC(=O)[CH]F + [H] | 381.4 |
| ethyl | CCCC(=O)CN | CC[CH]C(=O)CN + [H] | 385.2 |
| carboxy | NCC(=O)CC(=O)O | NCC(=O)[CH]C(=O)O + [H] | 385.9 |
| tert-butyl | CC(C)(C)CC(=O)CN | CC(C)(C)[CH]C(=O)CN + [H] | 387.1 |
| acetyl | CC(=O)CC(=O)CN | CC(=O)[CH]C(=O)CN + [H] | 387.8 |
| H | CC(=O)CN | [CH2]C(=O)CN + [H] | 403.6 |
| trifluoromethyl | NCC(=O)CC(F)(F)F | NCC(=O)[CH]C(F)(F)F + [H] | 410.2 |

| substituent | molecule | product | bond dissociation enthalpy (kJ/mol) |
| --- | --- | --- | --- |
| H | C#CCC(=O)Nc1ccccc1 | C#CCC(=O)Nc1[c]cccc1 + [H] | 473.4 |
| carbamoyl | C#CCC(=O)Nc1cccc(C(N)=O)c1 | C#CCC(=O)Nc1[c]ccc(C(N)=O)c1 + [H] | 474.6 |
| formyl | C#CCC(=O)Nc1cccc(C=O)c1 | C#CCC(=O)Nc1[c]ccc(C=O)c1 + [H] | 474.7 |
| ethyl | C#CCC(=O)Nc1cccc(CC)c1 | C#CCC(=O)Nc1[c]ccc(CC)c1 + [H] | 474.7 |
| tert-butyl | C#CCC(=O)Nc1cccc(C(C)(C)C)c1 | C#CCC(=O)Nc1[c]ccc(C(C)(C)C)c1 + [H] | 474.7 |
| vinyl | C#CCC(=O)Nc1cccc(C=C)c1 | C#CCC(=O)Nc1[c]ccc(C=C)c1 + [H] | 474.9 |
| cyclopropyl | C#CCC(=O)Nc1cccc(C2CC2)c1 | C#CCC(=O)Nc1[c]ccc(C2CC2)c1 + [H] | 475.5 |
| ethynyl | C#CCC(=O)Nc1cccc(C#C)c1 | C#CCC(=O)Nc1[c]ccc(C#C)c1 + [H] | 476.1 |
| nitro | C#CCC(=O)Nc1cccc([N+](=O)[O-])c1 | C#CCC(=O)Nc1[c]ccc([N+](=O)[O-])c1 + [H] | 476.4 |
| mercapto | C#CCC(=O)Nc1cccc(S)c1 | C#CCC(=O)Nc1[c]ccc(S)c1 + [H] | 476.8 |
| chloro | C#CCC(=O)Nc1cccc(Cl)c1 | C#CCC(=O)Nc1[c]ccc(Cl)c1 + [H] | 476.8 |
| amino | C#CCC(=O)Nc1cccc(N)c1 | C#CCC(=O)Nc1[c]ccc(N)c1 + [H] | 478.3 |